## Calculated conformers (isolated molecules, atoms numbered as in the SMILES, hydrogens last, from a machine-learned potential, ±0.1 kcal/mol)

### NC[C@H](N)C1(B(O)OCCO)CC1

conformer: shape, relative energy (kcal/mol)
- 1: H14-N1-C2-C3 -170°; N1-C2-C3-N4 -169°; C2-C3-N4-H19 60°; C2-C3-C5-B6 66°; C3-C5-B6-O7 19°; hydrogen bond O7-H···N4 1.94 Å, 0.00
- 2: H14-N1-C2-C3 -72°; N1-C2-C3-N4 64°; C2-C3-N4-H19 156°; C2-C3-C5-B6 62°; C3-C5-B6-O7 -130°; hydrogen bond N4-H···O8 2.16 Å, 3.61
- 3: H14-N1-C2-C3 171°; N1-C2-C3-N4 -63°; C2-C3-N4-H19 169°; C2-C3-C5-B6 65°; C3-C5-B6-O7 -171°; hydrogen bond N4-H···O8 2.27 Å, 5.22
- 4: H14-N1-C2-C3 48°; N1-C2-C3-N4 -59°; C2-C3-N4-H19 172°; C2-C3-C5-B6 65°; C3-C5-B6-O7 7°, 5.33
- 5: H14-N1-C2-C3 -73°; N1-C2-C3-N4 64°; C2-C3-N4-H19 157°; C2-C3-C5-B6 61°; C3-C5-B6-O7 -132°; hydrogen bond N4-H···O8 2.17 Å, 5.99

### NC[C@H](N)[C@H]1CNCN[C@]1(N)O

- 1: H13-N1-C2-C3 -161°; N1-C2-C3-N4 61°; C2-C3-N4-H18 -46°; C2-C3-C5-C6 90°; N9-C10-N11-H27 127°; C3 on C5 equatorial; N11 on C10 axial; O12 on C10 equatorial; hydrogen bond N11-H···N4 2.19 Å, 0.00
- 2: H13-N1-C2-C3 -42°; N1-C2-C3-N4 70°; C2-C3-N4-H18 -63°; C2-C3-C5-C6 -60°; N9-C10-N11-H27 -167°; C3 on C5 axial; N11 on C10 equatorial; O12 on C10 axial; hydrogen bond N4-H···N11 2.21 Å; hydrogen bond N9-H···N1 2.12 Å, 0.83
- 3: H13-N1-C2-C3 -57°; N1-C2-C3-N4 -60°; C2-C3-N4-H18 -38°; C2-C3-C5-C6 72°; N9-C10-N11-H27 -168°; C3 on C5 axial; N11 on C10 equatorial; O12 on C10 axial, 1.41
- 4: H13-N1-C2-C3 75°; N1-C2-C3-N4 61°; C2-C3-N4-H18 57°; C2-C3-C5-C6 152°; N9-C10-N11-H27 -169°; C3 on C5 axial; N11 on C10 equatorial; O12 on C10 axial, 2.56
- 5: H13-N1-C2-C3 -85°; N1-C2-C3-N4 55°; C2-C3-N4-H18 170°; C2-C3-C5-C6 149°; N9-C10-N11-H27 -167°; C3 on C5 axial; N11 on C10 equatorial; O12 on C10 axial, 2.56

### NC[C@H](N)[C@H]1CNCN[C@@]1(N)O

- 1: H13-N1-C2-C3 166°; N1-C2-C3-N4 -62°; C2-C3-N4-H18 56°; C2-C3-C5-C6 64°; N9-C10-N11-H27 55°; C3 on C5 equatorial; N11 on C10 equatorial; O12 on C10 axial; hydrogen bond O12-H···N4 1.90 Å, 0.00
- 2: H13-N1-C2-C3 164°; N1-C2-C3-N4 56°; C2-C3-N4-H18 -69°; C2-C3-C5-C6 84°; N9-C10-N11-H27 53°; C3 on C5 equatorial; N11 on C10 equatorial; O12 on C10 axial; hydrogen bond N4-H···O12 2.28 Å, 3.02
- 3: H13-N1-C2-C3 -53°; N1-C2-C3-N4 66°; C2-C3-N4-H18 170°; C2-C3-C5-C6 180°; N9-C10-N11-H27 44°; C3 on C5 equatorial; N11 on C10 equatorial; O12 on C10 axial, 3.33
- 4: H13-N1-C2-C3 -179°; N1-C2-C3-N4 47°; C2-C3-N4-H18 -96°; C2-C3-C5-C6 -63°; N9-C10-N11-H27 -56°; hydrogen bond N4-H···N11 2.17 Å; hydrogen bond O12-H···N1 1.75 Å, 6.25

### NC[C@H](N)[C@@H]1CNCN[C@]1(N)O

- 1: H13-N1-C2-C3 -168°; N1-C2-C3-N4 35°; C2-C3-N4-H18 116°; C2-C3-C5-C6 -158°; N9-C10-N11-H27 38°; C3 on C5 equatorial; N11 on C10 equatorial; O12 on C10 axial; hydrogen bond N1-H···N11 2.12 Å; hydrogen bond N4-H···N1 2.13 Å; hydrogen bond O12-H···N4 1.80 Å, 0.00
- 2: H13-N1-C2-C3 -167°; N1-C2-C3-N4 -179°; C2-C3-N4-H18 159°; C2-C3-C5-C6 -165°; N9-C10-N11-H27 51°; C3 on C5 equatorial; N11 on C10 equatorial; O12 on C10 axial; hydrogen bond O12-H···N4 1.89 Å, 1.99
- 3: H13-N1-C2-C3 156°; N1-C2-C3-N4 -170°; C2-C3-N4-H18 173°; C2-C3-C5-C6 63°; N9-C10-N11-H27 -177°; C3 on C5 axial; N11 on C10 axial; O12 on C10 equatorial; hydrogen bond N1-H···N9 2.14 Å; hydrogen bond O12-H···N1 2.00 Å, 3.81
- 4: H13-N1-C2-C3 86°; N1-C2-C3-N4 -49°; C2-C3-N4-H18 -58°; C2-C3-C5-C6 -48°; N9-C10-N11-H27 -63°; C3 on C5 axial; N11 on C10 axial; O12 on C10 equatorial; hydrogen bond O12-H···N4 1.81 Å, 4.07
- 5: H13-N1-C2-C3 -61°; N1-C2-C3-N4 66°; C2-C3-N4-H18 -58°; C2-C3-C5-C6 -47°; N9-C10-N11-H27 -63°; C3 on C5 axial; N11 on C10 axial; O12 on C10 equatorial; hydrogen bond O12-H···N4 1.81 Å, 4.30

### NC[C@H](N)[C@@H]1CNCN[C@@]1(N)O

- 1: H13-N1-C2-C3 52°; N1-C2-C3-N4 178°; C2-C3-N4-H18 168°; C2-C3-C5-C6 -175°; N9-C10-N11-H27 -173°; C3 on C5 equatorial; N11 on C10 axial; O12 on C10 equatorial; hydrogen bond N11-H···N4 2.16 Å, 0.00
- 2: H13-N1-C2-C3 -77°; N1-C2-C3-N4 -60°; C2-C3-N4-H18 56°; C2-C3-C5-C6 -144°; N9-C10-N11-H27 52°; C3 on C5 axial; N11 on C10 equatorial; O12 on C10 axial, 0.17
- 3: H13-N1-C2-C3 52°; N1-C2-C3-N4 -179°; C2-C3-N4-H18 156°; C2-C3-C5-C6 179°; N9-C10-N11-H27 -2°; C3 on C5 equatorial; N11 on C10 axial; O12 on C10 equatorial; hydrogen bond N1-H···O12 2.20 Å; hydrogen bond N11-H···N4 2.09 Å, 1.18
- 4: H13-N1-C2-C3 72°; N1-C2-C3-N4 63°; C2-C3-N4-H18 172°; C2-C3-C5-C6 -47°; N9-C10-N11-H27 53°; C3 on C5 axial; N11 on C10 equatorial; O12 on C10 axial; hydrogen bond N4-H···N11 2.12 Å, 1.57
- 5: H13-N1-C2-C3 64°; N1-C2-C3-N4 47°; C2-C3-N4-H18 171°; C2-C3-C5-C6 -169°; N9-C10-N11-H27 -175°; C3 on C5 equatorial; N11 on C10 axial; O12 on C10 equatorial; hydrogen bond N1-H···O12 2.05 Å; hydrogen bond N11-H···N4 2.19 Å, 1.63

### NC[C@H](N)ON(CN)c1[nH]ncc1S

- 1: H15-N1-C2-C3 162°; N1-C2-C3-N4 53°; C2-C3-N4-H20 174°; C2-C3-O5-N6 -69°; C3-O5-N6-C7 -120°; hydrogen bond N10-H···N1 2.14 Å, 0.00
- 2: H15-N1-C2-C3 157°; N1-C2-C3-N4 176°; C2-C3-N4-H20 176°; C2-C3-O5-N6 -161°; C3-O5-N6-C7 -140°; hydrogen bond N10-H···N1 2.07 Å, 3.04
- 3: H15-N1-C2-C3 -66°; N1-C2-C3-N4 54°; C2-C3-N4-H20 174°; C2-C3-O5-N6 179°; C3-O5-N6-C7 -146°; hydrogen bond N10-H···N8 2.20 Å, 4.49
- 4: H15-N1-C2-C3 -68°; N1-C2-C3-N4 -176°; C2-C3-N4-H20 -59°; C2-C3-O5-N6 -171°; C3-O5-N6-C7 106°, 5.52
- 5: H15-N1-C2-C3 -63°; N1-C2-C3-N4 40°; C2-C3-N4-H20 -73°; C2-C3-O5-N6 47°; C3-O5-N6-C7 115°; hydrogen bond N4-H···N8 2.30 Å, 5.93